## Calculated conformers (gas phase, atoms numbered as in the SMILES, hydrogens last, from a machine-learned potential, ±0.1 kcal/mol)

### CN(C)N1CCO[C@@H](C(F)(F)F)C1

conformer: shape | ΔE (kcal/mol)
- 1: C1-N2-N4-C5 -82°; O7-C8-C9-F10 -59°; N2 on N4 equatorial; C9 on C8 equatorial | 0.00
- 2: C1-N2-N4-C5 83°; O7-C8-C9-F10 -177°; N2 on N4 equatorial; C9 on C8 equatorial | 0.12
- 3: C1-N2-N4-C5 172°; O7-C8-C9-F10 63°; N2 on N4 equatorial; C9 on C8 equatorial | 3.79
- 4: C1-N2-N4-C5 -176°; O7-C8-C9-F10 -176°; N2 on N4 axial; C9 on C8 equatorial | 5.21
- 5: C1-N2-N4-C5 -84°; O7-C8-C9-F10 -179°; N2 on N4 axial; C9 on C8 equatorial | 5.84

### CN(C)N1CCO[C@@H](CO)C1

- 1: C1-N2-N4-C5 151°; O7-C8-C9-O10 -59°; C8-C9-O10-H25 50°; N2 on N4 equatorial; C9 on C8 equatorial | 0.00
- 2: C1-N2-N4-C5 152°; O7-C8-C9-O10 59°; C8-C9-O10-H25 -52°; N2 on N4 equatorial; C9 on C8 equatorial | 0.11

### CN(C)N1CCO[C@@H](Cc2ccccc2)C1

- 1: C1-N2-N4-C5 83°; O7-C8-C9-C10 -172°; C8-C9-C10-C11 74°; N2 on N4 equatorial; C9 on C8 equatorial | 0.00
- 2: C1-N2-N4-C5 -81°; O7-C8-C9-C10 71°; C8-C9-C10-C11 -71°; N2 on N4 equatorial; C9 on C8 equatorial | 0.25
- 3: C1-N2-N4-C5 -83°; O7-C8-C9-C10 -66°; C8-C9-C10-C11 -94°; N2 on N4 equatorial; C9 on C8 equatorial | 0.32
- 4: C1-N2-N4-C5 -153°; O7-C8-C9-C10 -171°; C8-C9-C10-C11 -105°; N2 on N4 equatorial; C9 on C8 axial | 0.93
- 5: C1-N2-N4-C5 44°; O7-C8-C9-C10 -166°; C8-C9-C10-C11 81°; N2 on N4 equatorial; C9 on C8 axial | 1.42

### CN(C)N1CCO[C@@H](O)C1

- 1: C1-N2-N4-C5 -81°; O7-C8-O9-H22 90°; N2 on N4 equatorial; O9 on C8 axial | 0.00
- 2: C1-N2-N4-C5 82°; O7-C8-O9-H22 -58°; N2 on N4 equatorial; O9 on C8 axial | 1.98
- 3: C1-N2-N4-C5 51°; O7-C8-O9-H22 87°; N2 on N4 axial; O9 on C8 axial | 3.54
- 4: C1-N2-N4-C5 -178°; O7-C8-O9-H22 90°; N2 on N4 equatorial; O9 on C8 axial | 3.77
- 5: C1-N2-N4-C5 -179°; O7-C8-O9-H22 -57°; N2 on N4 equatorial; O9 on C8 axial | 5.46